**Calculated heats of reaction (gas phase, 298.15 K, ±2 to 4 kJ/mol)**

{"reaction": "CC(N=O)C(=O)O + C → CC(=O)O + CCN=O", "type": "exchange of groups with methane", "reaction_enthalpy_kj_per_mol": -2.5, "delta_g_kj_per_mol": -11.1}
{"reaction": "CC(N=O)C(=O)O + CN → CNC(=O)C(C)N=O + O", "type": "condensation of the acid with methylamine", "reaction_enthalpy_kj_per_mol": -40.4, "delta_g_kj_per_mol": -36.8}
{"reaction": "CC(N=O)C(=O)O + ClCl → CC(Cl)(N=O)C(=O)O + Cl", "type": "chlorination of a saturated carbon", "reaction_enthalpy_kj_per_mol": -105.3, "delta_g_kj_per_mol": -100.7}
{"reaction": "CC(N=O)C(=O)O + CO → COC(=O)C(C)N=O + O", "type": "esterification with methanol", "reaction_enthalpy_kj_per_mol": -23.1, "delta_g_kj_per_mol": -18.1}
{"reaction": "CC(N=O)C(=O)O + ClCl → O=NC(CCl)C(=O)O + Cl", "type": "chlorination of a saturated carbon", "reaction_enthalpy_kj_per_mol": -106.6, "delta_g_kj_per_mol": -104.2}
{"reaction": "CC(N=O)C(=O)O + C → CC + O=NCC(=O)O", "type": "exchange of groups with methane", "reaction_enthalpy_kj_per_mol": 27.1, "delta_g_kj_per_mol": 22.8}
{"reaction": "CC(N=O)C(=O)O → CCN=O + O=C=O", "type": "loss of carbon dioxide", "reaction_enthalpy_kj_per_mol": -40.5, "delta_g_kj_per_mol": -82.6}
{"reaction": "C(=Nc1ccc2ccnnc2n1)C1CCCC1 + ClCl → Clc1cc2ccc(N=CC3CCCC3)nc2nn1 + Cl", "type": "chlorination of the aromatic ring", "reaction_enthalpy_kj_per_mol": -119.2, "delta_g_kj_per_mol": -115.1}
{"reaction": "C(=Nc1ccc2ccnnc2n1)C1CCCC1 + [H][H] → c1cc2ccc(NCC3CCCC3)nc2nn1", "type": "hydrogenation of the C=N bond", "reaction_enthalpy_kj_per_mol": -113.4, "delta_g_kj_per_mol": -76.5}
{"reaction": "C(=Nc1ccc2ccnnc2n1)C1CCCC1 + ClCl → ClC1(C=Nc2ccc3ccnnc3n2)CCCC1 + Cl", "type": "chlorination of a saturated carbon", "reaction_enthalpy_kj_per_mol": -131.5, "delta_g_kj_per_mol": -126.7}
{"reaction": "C(=Nc1ccc2ccnnc2n1)C1CCCC1 + O[N+](=O)[O-] → O=[N+]([O-])c1cc(N=CC2CCCC2)nc2nnccc12 + O", "type": "nitration of the aromatic ring with nitric acid", "reaction_enthalpy_kj_per_mol": -101.3, "delta_g_kj_per_mol": -95.1}
{"reaction": "C(=Nc1ccc2ccnnc2n1)C1CCCC1 + ClCl → Clc1cc2ccnnc2nc1N=CC1CCCC1 + Cl", "type": "chlorination of the aromatic ring", "reaction_enthalpy_kj_per_mol": -111.6, "delta_g_kj_per_mol": -109.4}
{"reaction": "C(=Nc1ccc2ccnnc2n1)C1CCCC1 + ClCl → ClC1CCC(C=Nc2ccc3ccnnc3n2)C1 + Cl", "type": "chlorination of a saturated carbon", "reaction_enthalpy_kj_per_mol": -133.9, "delta_g_kj_per_mol": -127.7}
{"reaction": "C(=Nc1ccc2ccnnc2n1)C1CCCC1 + O[N+](=O)[O-] → O=[N+]([O-])c1cc2ccc(N=CC3CCCC3)nc2nn1 + O", "type": "nitration of the aromatic ring with nitric acid", "reaction_enthalpy_kj_per_mol": -108.7, "delta_g_kj_per_mol": -101.0}
{"reaction": "CC=COC(C)=O + C=CC=C → CC(=O)OC1CC=CCC1C", "type": "Diels-Alder reaction with 1,3-butadiene", "reaction_enthalpy_kj_per_mol": -173.8, "delta_g_kj_per_mol": -110.2}
{"reaction": "CC=COC(C)=O + ClCl → CC(=O)OC=CCCl + Cl", "type": "chlorination of a saturated carbon", "reaction_enthalpy_kj_per_mol": -112.8, "delta_g_kj_per_mol": -110.2}
{"reaction": "CC=COC(C)=O + ClCl → CC=COC(=O)CCl + Cl", "type": "chlorination of a saturated carbon", "reaction_enthalpy_kj_per_mol": -94.7, "delta_g_kj_per_mol": -91.4}
{"reaction": "CC=COC(C)=O + Cl → CC(=O)OCC(C)Cl", "type": "addition of hydrogen chloride to the C=C bond", "reaction_enthalpy_kj_per_mol": -62.4, "delta_g_kj_per_mol": -15.3}
{"reaction": "CC=COC(C)=O + C → CC + CC=COC=O", "type": "exchange of groups with methane", "reaction_enthalpy_kj_per_mol": 42.7, "delta_g_kj_per_mol": 42.1}
{"reaction": "CC=COC(C)=O + O → CC(=O)O + CC=CO", "type": "hydrolysis of the C(=O)-O bond", "reaction_enthalpy_kj_per_mol": 4.3, "delta_g_kj_per_mol": -1.5}
{"reaction": "CC=COC(C)=O + C → C=COC(C)=O + CC", "type": "exchange of groups with methane", "reaction_enthalpy_kj_per_mol": 20.1, "delta_g_kj_per_mol": 18.0}
{"reaction": "CC=COC(C)=O + BrBr → CC(=O)OC(Br)C(C)Br", "type": "addition of bromine to the C=C bond", "reaction_enthalpy_kj_per_mol": -118.1, "delta_g_kj_per_mol": -67.4}
{"reaction": "O=C(Cl)C(=O)c1ccccc1 + C → CC(=O)c1ccccc1 + O=CCl", "type": "exchange of groups with methane", "reaction_enthalpy_kj_per_mol": 0.8, "delta_g_kj_per_mol": -8.1}
{"reaction": "O=C(Cl)C(=O)c1ccccc1 + O → O=C(Cl)C(O)(O)c1ccccc1", "type": "hydration of the carbonyl group", "reaction_enthalpy_kj_per_mol": -28.0, "delta_g_kj_per_mol": 20.7}
{"reaction": "O=C(Cl)C(=O)c1ccccc1 + NO → O=C(Cl)C(=NO)c1ccccc1 + O", "type": "oxime formation", "reaction_enthalpy_kj_per_mol": -48.5, "delta_g_kj_per_mol": -40.5}
{"reaction": "O=C(Cl)C(=O)c1ccccc1 + [H][H] → O=C(Cl)C(O)c1ccccc1", "type": "hydrogenation of the C=O bond", "reaction_enthalpy_kj_per_mol": -82.8, "delta_g_kj_per_mol": -46.3}
{"reaction": "O=C(Cl)C(=O)c1ccccc1 + O[N+](=O)[O-] → O=C(Cl)C(=O)c1cccc([N+](=O)[O-])c1 + O", "type": "nitration of the aromatic ring with nitric acid", "reaction_enthalpy_kj_per_mol": -117.0, "delta_g_kj_per_mol": -110.1}
{"reaction": "O=C(Cl)C(=O)c1ccccc1 + CO → COC(O)(C(=O)Cl)c1ccccc1", "type": "addition of methanol to the carbonyl group", "reaction_enthalpy_kj_per_mol": -46.5, "delta_g_kj_per_mol": 9.1}
{"reaction": "O=C(Cl)C(=O)c1ccccc1 + ClCl → O=C(Cl)C(=O)c1ccc(Cl)cc1 + Cl", "type": "chlorination of the aromatic ring", "reaction_enthalpy_kj_per_mol": -120.9, "delta_g_kj_per_mol": -118.4}
{"reaction": "O=C(Cl)C(=O)c1ccccc1 + O → O=C(O)C(=O)c1ccccc1 + Cl", "type": "hydrolysis of the acyl chloride", "reaction_enthalpy_kj_per_mol": -50.2, "delta_g_kj_per_mol": -45.2}
{"reaction": "NCCC#CCS + [H][H] → NCCC=CCS", "type": "hydrogenation of the C#C bond to C=C", "reaction_enthalpy_kj_per_mol": -169.8, "delta_g_kj_per_mol": -127.1}
{"reaction": "NCCC#CCS + ClCl → NC(Cl)CC#CCS + Cl", "type": "chlorination of a saturated carbon", "reaction_enthalpy_kj_per_mol": -148.8, "delta_g_kj_per_mol": -144.8}
{"reaction": "NCCC#CCS + C → C#CCCN + CCS", "type": "exchange of groups with methane", "reaction_enthalpy_kj_per_mol": 18.4, "delta_g_kj_per_mol": 12.5}
{"reaction": "NCCC#CCS + C → CCC#CCS + CN", "type": "exchange of groups with methane", "reaction_enthalpy_kj_per_mol": 23.8, "delta_g_kj_per_mol": 14.5}
{"reaction": "NCCC#CCS + ClCl → NCCC#CC(S)Cl + Cl", "type": "chlorination of a saturated carbon", "reaction_enthalpy_kj_per_mol": -105.2, "delta_g_kj_per_mol": -102.4}
{"reaction": "C=COCC(=C)C(F)(F)F + Cl → C=C(COC(C)Cl)C(F)(F)F", "type": "addition of hydrogen chloride to the C=C bond", "reaction_enthalpy_kj_per_mol": -72.3, "delta_g_kj_per_mol": -27.7}
{"reaction": "C=COCC(=C)C(F)(F)F + BrBr → C=C(COC(Br)CBr)C(F)(F)F", "type": "addition of bromine to the C=C bond", "reaction_enthalpy_kj_per_mol": -115.6, "delta_g_kj_per_mol": -67.6}
{"reaction": "C=COCC(=C)C(F)(F)F + C → C=CC(F)(F)F + C=COCC", "type": "exchange of groups with methane", "reaction_enthalpy_kj_per_mol": 13.1, "delta_g_kj_per_mol": 3.8}
{"reaction": "C=COCC(=C)C(F)(F)F + Br → C=COCC(C)(Br)C(F)(F)F", "type": "addition of hydrogen bromide to the C=C bond", "reaction_enthalpy_kj_per_mol": -70.4, "delta_g_kj_per_mol": -22.9}
{"reaction": "C=COCC(=C)C(F)(F)F + Cl → C=COCC(CCl)C(F)(F)F", "type": "addition of hydrogen chloride to the C=C bond", "reaction_enthalpy_kj_per_mol": -61.3, "delta_g_kj_per_mol": -15.5}
{"reaction": "C=COCC(=C)C(F)(F)F + O → C=C(COC(C)O)C(F)(F)F", "type": "addition of water to the C=C bond", "reaction_enthalpy_kj_per_mol": -70.5, "delta_g_kj_per_mol": -24.2}
{"reaction": "C=COCC(=C)C(F)(F)F + Br → C=COCC(CBr)C(F)(F)F", "type": "addition of hydrogen bromide to the C=C bond", "reaction_enthalpy_kj_per_mol": -65.9, "delta_g_kj_per_mol": -18.1}
{"reaction": "C=COCC(=C)C(F)(F)F + [H][H] → C=C(COCC)C(F)(F)F", "type": "hydrogenation of the C=C bond", "reaction_enthalpy_kj_per_mol": -115.1, "delta_g_kj_per_mol": -81.2}
{"reaction": "CCC#CCC(C)(C)C + C → CC(C)C + CCC#CCC", "type": "exchange of groups with methane", "reaction_enthalpy_kj_per_mol": 26.0, "delta_g_kj_per_mol": 19.3}
{"reaction": "CCC#CCC(C)(C)C + C → CC#CCC + CC(C)(C)C", "type": "exchange of groups with methane", "reaction_enthalpy_kj_per_mol": 12.2, "delta_g_kj_per_mol": 7.8}
{"reaction": "CCC#CCC(C)(C)C + [H][H] → CCC=CCC(C)(C)C", "type": "hydrogenation of the C#C bond to C=C", "reaction_enthalpy_kj_per_mol": -157.0, "delta_g_kj_per_mol": -117.9}
{"reaction": "CCC#CCC(C)(C)C + ClCl → CC(C)(C)CC#CCCCl + Cl", "type": "chlorination of a saturated carbon", "reaction_enthalpy_kj_per_mol": -119.1, "delta_g_kj_per_mol": -116.3}
{"reaction": "CCC#CCC(C)(C)C + ClCl → CC(Cl)C#CCC(C)(C)C + Cl", "type": "chlorination of a saturated carbon", "reaction_enthalpy_kj_per_mol": -118.2, "delta_g_kj_per_mol": -114.2}